# Isomers (computed, gas phase, 298.15 K)

## C12H19F2NO (±0.3 kcal/mol)

{"isomer": "O=C(C[C@@H]1C[C@@H](C(F)F)CN1)C1CCCC1", "enthalpy_above_the_lowest_of_these_kcal_per_mol": 2.4}
{"isomer": "O=C(C[C@@H]1C[C@H](C(F)F)CN1)C1CCCC1", "enthalpy_above_the_lowest_of_these_kcal_per_mol": 0.0}

## C15H15NO (±0.3 kcal/mol)

{"isomer": "C(=C/[C@@H]1CCCO1)/c1ccc2ccccc2n1", "enthalpy_above_the_lowest_of_these_kcal_per_mol": 1.3}
{"isomer": "C(=C\\[C@@H]1CCCO1)/c1ccc2ccccc2n1", "enthalpy_above_the_lowest_of_these_kcal_per_mol": 0.0}

## C6H9N3O (±0.2 kcal/mol)

{"isomer": "CC(C)/C=C\\c1nnno1", "enthalpy_above_the_lowest_of_these_kcal_per_mol": 1.4}
{"isomer": "CC(C)/C=C/c1nnno1", "enthalpy_above_the_lowest_of_these_kcal_per_mol": 0.0}

## C11H9F3O (±0.7 kcal/mol)

{"isomer": "FC(F)(F)c1cccc(/C=C/[C@@H]2CO2)c1", "enthalpy_above_the_lowest_of_these_kcal_per_mol": 28.1}
{"isomer": "O=Cc1cccc(C(F)(F)F)c1C1CC1", "enthalpy_above_the_lowest_of_these_kcal_per_mol": 16.4}
{"isomer": "C=C/C=C/c1cccc(OC(F)(F)F)c1", "enthalpy_above_the_lowest_of_these_kcal_per_mol": 12.2}
{"isomer": "O=C[C@@H]1C[C@H]1c1ccc(C(F)(F)F)cc1", "enthalpy_above_the_lowest_of_these_kcal_per_mol": 10.9}
{"isomer": "FC(F)(F)c1ccc([C@@H]2C=COC2)cc1", "enthalpy_above_the_lowest_of_these_kcal_per_mol": 8.8}
{"isomer": "O=Cc1cccc(/C=C/CC(F)(F)F)c1", "enthalpy_above_the_lowest_of_these_kcal_per_mol": 0.0}